Isomers (calculated, isolated molecules, 298.15 K):

C7H15FN2O2 (±2 kJ/mol):

isomer: ΔH relative to the lowest isomer listed (kJ/mol)
NC1(N)C[C@@H](F)[C@@](O)(CCO)C1: 0
CN(C)CNC(=O)[C@@H](CO)CF: 44

C6H7ClO3 (±0.8 kJ/mol):

O=C(O)CC(=O)/C=C/CCl: 0
O=C(O)CC(=O)/C=C\CCl: 8

C5H8FNO2S (±0.8 kJ/mol):

C[S@@](=O)[C@@](O)(C#N)CCF: 0
C[S@@](=O)[C@](O)(C#N)CCF: 1